Bond dissociation enthalpies (calculated, isolated molecules, 298.15 K, from a machine-learned potential, ±0.02 eV)

**C#CC1CC(C#N)CO1**

bond	radicals formed	bond dissociation enthalpy (eV)
C-H	[C]#CC1CC(C#N)CO1 + [H]	5.775
C-C	[C]#C + N#CC1C[CH]OC1	5.112
C-C	C#CC1C[CH]CO1 + [C]#N	5.086
C-H	C#CC1[CH]C(C#N)CO1 + [H]	4.359
C-H	C#CC1CC(C#N)[CH]O1 + [H]	4.134
C-H	C#CC1C[C](C#N)CO1 + [H]	3.893
C-H	C#C[C]1CC(C#N)CO1 + [H]	3.642

**C#CC1CC(C(=O)O)CO1**

bond	radicals formed	bond dissociation enthalpy (eV)
C-H	[C]#CC1CC(C(=O)O)CO1 + [H]	5.759
C-C	[C]#C + O=C(O)C1C[CH]OC1	5.133
O-H	C#CC1CC(C([O])=O)CO1 + [H]	4.755
C-O	C#CC1CC([C]=O)CO1 + [OH]	4.749
C-H	C#CC1[CH]C(C(=O)O)CO1 + [H]	4.379
C-H	C#CC1CC(C(=O)O)[CH]O1 + [H]	4.070
C-H	C#CC1C[C](C(=O)O)CO1 + [H]	3.929
C-C	C#CC1C[CH]CO1 + O=[C]O	3.907
C-H	C#C[C]1CC(C(=O)O)CO1 + [H]	3.616

**C#CC1CC(C(C)C)CO1**

bond	radicals formed	bond dissociation enthalpy (eV)
C-H	[C]#CC1CC(C(C)C)CO1 + [H]	5.748
C-C	[C]#C + CC(C)C1C[CH]OC1	5.108
C-H	C#CC1CC(C([CH2])C)CO1 + [H]	4.426
C-H	C#CC1[CH]C(C(C)C)CO1 + [H]	4.324
C-H	C#CC1CC([C](C)C)CO1 + [H]	4.222
C-H	C#CC1C[C](C(C)C)CO1 + [H]	4.210
C-H	C#CC1CC(C(C)C)[CH]O1 + [H]	4.091
C-C	C#CC1CC([CH]C)CO1 + [CH3]	3.838
C-C	C#CC1C[CH]CO1 + C[CH]C	3.735
C-H	C#C[C]1CC(C(C)C)CO1 + [H]	3.562

**C#CC1CC(C(N)=O)CO1**

bond	radicals formed	bond dissociation enthalpy (eV)
C-H	[C]#CC1CC(C(N)=O)CO1 + [H]	5.770
C-C	[C]#C + NC(=O)C1C[CH]OC1	5.123
N-H	C#CC1CC(C([NH])=O)CO1 + [H]	4.905
C-N	C#CC1CC([C]=O)CO1 + [NH2]	4.332
C-H	C#CC1[CH]C(C(N)=O)CO1 + [H]	4.295
C-H	C#CC1CC(C(N)=O)[CH]O1 + [H]	4.076
C-H	C#CC1C[C](C(N)=O)CO1 + [H]	4.015
C-C	C#CC1C[CH]CO1 + N[C]=O	3.717
C-H	C#C[C]1CC(C(N)=O)CO1 + [H]	3.602